**Electron affinities of radicals, computed (isolated molecules, 298.15 K, from a machine-learned potential, ±0.6 kcal/mol)**

radical	anion	electron affinity (kcal/mol)
CC(C)c1ccc2cc(C[NH])oc2c1	CC(C)c1ccc2cc(C[NH-])oc2c1	27.4
CC(C)c1ccc2cc([NH])oc2c1	CC(C)c1ccc2cc([NH-])oc2c1	41.6
CC(C)c1ccc2cc(C[O])oc2c1	CC(C)c1ccc2cc(C[O-])oc2c1	54.3
[CH2]S(=O)(=O)c1cc2ccc(C(C)C)cc2o1	[CH2-]S(=O)(=O)c1cc2ccc(C(C)C)cc2o1	60.3
CCc1cc2ccc(C([O])=O)cc2o1	CCc1cc2ccc(C(=O)[O-])cc2o1	82.1